## Computed geometry (gas phase, Å, at the energy minimum)

### Cc1ccc2c(c1)[C@H]([Si](C)(C)COCCCCO)C2, C16H26O2Si

45
Cc1ccc2c(c1)[C@H]([Si](C)(C)COCCCCO)C2
C 3.8465 3.1422 3.2312
C 3.1584 2.4904 2.0623
C 3.8605 2.2756 0.8702
C 3.2692 1.7045 -0.2630
C 1.9366 1.3610 -0.1442
C 1.2325 1.5583 1.0378
C 1.8090 2.1184 2.1629
C -0.0377 0.9091 0.5054
Si -0.4660 -0.6850 1.3906
C -0.9465 -0.3206 3.1580
C 0.9901 -1.8469 1.3281
C -1.9503 -1.5010 0.5505
O -1.6833 -1.6411 -0.8459
C -2.6878 -2.3988 -1.5108
C -2.3812 -2.4816 -2.9935
C -2.7398 -1.2536 -3.8302
C -1.9184 -0.0011 -3.5657
O -2.2132 0.6173 -2.3278
C 0.7475 0.7572 -0.8639
H 3.6577 4.2166 3.2446
H 4.9240 2.9957 3.1841
H 3.4882 2.7341 4.1752
H 4.9032 2.5650 0.8318
H 3.8437 1.5514 -1.1665
H 1.2684 2.2744 3.0889
H -0.9018 1.5744 0.4369
H -1.7614 0.4029 3.2098
H -1.2642 -1.2241 3.6806
H -0.0959 0.0936 3.7015
H 1.8726 -1.3826 1.7707
H 1.2331 -2.1203 0.3010
H 0.7787 -2.7655 1.8777
H -2.1364 -2.4900 0.9905
H -2.8669 -0.9135 0.6971
H -3.6661 -1.9338 -1.3407
H -2.7078 -3.4010 -1.0711
H -1.3209 -2.7212 -3.1096
H -2.9380 -3.3357 -3.3845
H -2.6136 -1.5157 -4.8839
H -3.7952 -1.0076 -3.6883
H -0.8494 -0.2393 -3.6331
H -2.1381 0.7405 -4.3326
H -1.9326 -0.0085 -1.6456
H 0.3262 1.3696 -1.6588
H 0.8665 -0.2637 -1.2276

Rotational constants (GHz): 0.618, 0.182, 0.156

### Cc1ccc2c(c1)C[C@H](S(C)(=O)=O)[C@@H](Cn1ccnn1)N2, C14H18N4O2S

39
Cc1ccc2c(c1)C[C@H](S(C)(=O)=O)[C@@H](Cn1ccnn1)N2
C 4.9888 1.6084 0.4141
C 3.7561 0.7546 0.3179
C 3.7861 -0.4752 -0.3500
C 2.6568 -1.2651 -0.4486
C 1.4449 -0.8477 0.1168
C 1.3899 0.3827 0.7666
C 2.5465 1.1609 0.8612
C 0.0811 0.8860 1.3105
C -1.0915 0.2756 0.5409
S -2.6433 0.7546 1.2966
C -2.5409 2.5044 1.5157
O -2.7094 0.1404 2.5924
O -3.7054 0.5182 0.3540
C -0.9463 -1.2611 0.5769
C -2.0515 -2.0447 -0.1297
N -2.1137 -1.7791 -1.5545
C -2.9173 -0.9460 -2.2501
C -2.4915 -1.0773 -3.5483
N -1.4646 -1.9653 -3.5865
N -1.2391 -2.3907 -2.3762
N 0.3270 -1.6773 0.0228
H 4.8228 2.4624 1.0680
H 5.2813 1.9881 -0.5655
H 5.8307 1.0403 0.8090
H 4.7121 -0.8189 -0.7931
H 2.6973 -2.2193 -0.9574
H 2.4871 2.1192 1.3656
H -0.0332 0.6298 2.3679
H 0.0673 1.9729 1.2328
H -1.1240 0.6349 -0.4907
H -2.3153 2.9754 0.5624
H -1.8014 2.7454 2.2718
H -3.5346 2.7945 1.8507
H -0.9981 -1.5472 1.6319
H -3.0233 -1.8257 0.3003
H -1.8402 -3.1061 -0.0142
H -3.6777 -0.3595 -1.7697
H -2.8576 -0.6022 -4.4393
H 0.2440 -2.1403 -0.8731

Rotational constants (GHz): 0.383, 0.227, 0.163

### Cc1ccc2c(c1)CN(C(F)F)CC2, C11H13F2N

27
Cc1ccc2c(c1)CN(C(F)F)CC2
C -0.8409 0.1365 -3.9959
C -0.1990 0.2370 -2.6409
C 1.1251 0.6574 -2.5036
C 1.7188 0.7231 -1.2528
C 1.0165 0.3728 -0.0992
C -0.3074 -0.0447 -0.2266
C -0.8969 -0.1080 -1.4894
C -1.1120 -0.4665 0.9759
N -0.4942 -0.0055 2.2123
C -1.2432 -0.3452 3.3425
F -1.1904 -1.6904 3.6460
F -0.7557 0.2807 4.4367
C 0.9192 -0.3758 2.2777
C 1.6693 0.4559 1.2559
H -1.9141 0.3084 -3.9371
H -0.6871 -0.8540 -4.4259
H -0.4156 0.8647 -4.6842
H 1.6904 0.9364 -3.3832
H 2.7465 1.0525 -1.1634
H -1.9289 -0.4318 -1.5728
H -2.1157 -0.0429 0.9107
H -1.2134 -1.5612 0.9714
H -2.2924 -0.0882 3.2143
H 1.2844 -0.1788 3.2820
H 1.0469 -1.4451 2.0689
H 1.6852 1.4947 1.5918
H 2.7045 0.1182 1.1888

Rotational constants (GHz): 1.758, 0.354, 0.310

### Cc1ccc2c(c1)N[C@](B(O)O)([N+](=O)[O-])[C@H](/C=N/O)C[C@@H]2F, C12H15BFN3O5

37
Cc1ccc2c(c1)N[C@](B(O)O)([N+](=O)[O-])[C@H](/C=N/O)C[C@@H]2F
C -2.2907 0.9267 4.2425
C -1.1587 0.5941 3.3129
C -0.0441 -0.1136 3.7568
C 1.0117 -0.3898 2.8976
C 0.9811 0.0327 1.5725
C -0.1441 0.7150 1.1105
C -1.1970 0.9907 1.9794
N -0.2134 1.1760 -0.2356
C -0.2995 0.2344 -1.3272
B -0.9634 1.0971 -2.5574
O -2.2238 1.5619 -2.3949
O -0.2881 1.4664 -3.6564
N -1.3263 -0.8666 -0.9646
O -1.0466 -2.0339 -1.1679
O -2.3916 -0.4808 -0.4961
C 1.0696 -0.3885 -1.6623
C 1.0609 -1.2934 -2.8641
N 1.3779 -0.7893 -3.9892
O 1.3622 -1.7415 -5.0049
C 1.8059 -1.1057 -0.5276
C 2.1368 -0.2030 0.6464
F 3.1755 -0.8006 1.3498
H -3.2402 0.9544 3.7110
H -2.1381 1.9042 4.7016
H -2.3671 0.1927 5.0422
H 0.0017 -0.4491 4.7842
H 1.8803 -0.9208 3.2563
H -2.0693 1.5076 1.5977
H -0.9326 1.8799 -0.3115
H -2.6692 1.1542 -1.6436
H 0.5183 0.9651 -3.8371
H 1.6674 0.4842 -1.9372
H 0.8246 -2.3472 -2.7667
H 1.6124 -1.2363 -5.7822
H 2.7557 -1.4585 -0.9330
H 1.2469 -1.9748 -0.1825
H 2.5146 0.7561 0.2806

Rotational constants (GHz): 0.466, 0.215, 0.171

### Cc1ccc2c(c1)N[C@](B(O)O)([N+](=O)[O-])[C@H](/C=N\O)C[C@@H]2F, C12H15BFN3O5

37
Cc1ccc2c(c1)N[C@](B(O)O)([N+](=O)[O-])[C@H](/C=N\O)C[C@@H]2F
C -3.0910 3.3279 -1.7600
C -2.6229 2.1023 -1.0284
C -3.4756 1.0276 -0.7923
C -3.0356 -0.0893 -0.0917
C -1.7333 -0.1611 0.3901
C -0.8626 0.8990 0.1325
C -1.3116 2.0147 -0.5679
N 0.4791 0.8700 0.6114
C 1.4149 -0.0902 0.0705
B 2.8935 0.5526 0.3731
O 3.6938 0.1176 1.3570
O 3.2799 1.6481 -0.3174
N 1.2435 -0.1251 -1.4712
O 1.2359 0.9629 -2.0382
O 1.1230 -1.1934 -2.0410
C 1.2232 -1.4922 0.6770
C 2.2470 -2.4977 0.2194
N 3.1796 -3.0215 0.9154
O 3.2296 -2.4805 2.2232
C -0.1608 -2.1380 0.5394
C -1.2617 -1.3303 1.2029
F -2.3281 -2.1916 1.4308
H -3.3139 4.1340 -1.0602
H -2.3274 3.6884 -2.4472
H -3.9942 3.1213 -2.3301
H -4.4942 1.0636 -1.1543
H -3.7104 -0.9084 0.1046
H -0.6154 2.8196 -0.7729
H 0.8651 1.8025 0.5751
H 3.4606 -0.7082 1.8004
H 2.6854 1.8479 -1.0496
H 1.3815 -1.3200 1.7417
H 2.1840 -2.8952 -0.7837
H 3.9740 -2.9516 2.6066
H -0.1188 -3.0987 1.0549
H -0.4123 -2.3264 -0.5032
H -0.9238 -0.9808 2.1829

Rotational constants (GHz): 0.457, 0.229, 0.179